## Bond strengths (computed, isolated molecules, 298.15 K, from a machine-learned potential, ±0.5 kcal/mol)

### O=C1CCC(Cc2ccccc2)CC1Cl

bond	radicals formed	bond dissociation enthalpy (kcal/mol)
C-Cl	O=C1[CH]CC(Cc2ccccc2)CC1 + [Cl]	75.0
C-C	O=C1CC[CH]CC1Cl + [CH2]c1ccccc1	78.1
C-H	O=C1CCC(Cc2ccccc2)C[C]1Cl + [H]	88.0
C-H	O=C1CCC([CH]c2ccccc2)CC1Cl + [H]	88.4
C-H	O=C1[CH]CC(Cc2ccccc2)CC1Cl + [H]	92.1
C-H	O=C1CC[C](Cc2ccccc2)CC1Cl + [H]	97.8
C-H	O=C1CCC(Cc2ccccc2)[CH]C1Cl + [H]	98.0
C-H	O=C1C[CH]C(Cc2ccccc2)CC1Cl + [H]	99.2
C-C	[CH2]C1CCC(=O)C(Cl)C1 + [c]1ccccc1	103.7
C-H	O=C1CCC(Cc2[c]cccc2)CC1Cl + [H]	112.5
C-H	O=C1CCC(Cc2c[c]ccc2)CC1Cl + [H]	112.6
C-H	O=C1CCC(Cc2cc[c]cc2)CC1Cl + [H]	113.0

### C=CCC(C)=O

bond	radicals formed	bond dissociation enthalpy (kcal/mol)
C-C	[CH2]C=C + C[C]=O	68.3
C-H	C=C[CH]C(C)=O + [H]	80.4
C-C	C=CC[C]=O + [CH3]	84.2
C-C	[CH]=C + [CH2]C(C)=O	94.2
C-H	[CH2]C(=O)CC=C + [H]	96.1
C-H	C=[C]CC(C)=O + [H]	108.1
C-H	[CH]=CCC(C)=O + [H]	110.9

### CC(CCC=O)C(F)(F)F

bond	radicals formed	bond dissociation enthalpy (kcal/mol)
C-C	[CH2]C(C)C(F)(F)F + [CH2]C=O	83.1
C-C	[CH2]CC(C)C(F)(F)F + [CH]=O	83.3
C-C	C[CH]C(F)(F)F + [CH2]CC=O	89.5
C-H	CC(CC[C]=O)C(F)(F)F + [H]	89.7
C-C	[CH3] + O=CCC[CH]C(F)(F)F	90.6
C-H	CC(C[CH]C=O)C(F)(F)F + [H]	90.8
C-H	C[C](CCC=O)C(F)(F)F + [H]	98.3
C-C	C[CH]CCC=O + F[C](F)F	99.6
C-H	CC([CH]CC=O)C(F)(F)F + [H]	100.2
C-H	[CH2]C(CCC=O)C(F)(F)F + [H]	102.4
C-F	CC(CCC=O)[C](F)F + [F]	127.3

### COCCCOS(C)(=O)=O

bond	radicals formed	bond dissociation enthalpy (kcal/mol)
C-S	COCCCO[S](=O)=O + [CH3]	78.7
O-S	COCCC[O] + C[S](=O)=O	82.2
C-O	[CH3] + CS(=O)(=O)OCCC[O]	84.3
C-O	C[O] + [CH2]CCOS(C)(=O)=O	87.5
C-C	[CH2]OC + [CH2]COS(C)(=O)=O	89.3
C-O	[CH2]CCOC + CS([O])(=O)=O	90.0
C-C	[CH2]COC + [CH2]OS(C)(=O)=O	92.9
C-H	CO[CH]CCOS(C)(=O)=O + [H]	95.9
C-H	[CH2]OCCCOS(C)(=O)=O + [H]	96.6
C-H	COCC[CH]OS(C)(=O)=O + [H]	98.9
C-H	COC[CH]COS(C)(=O)=O + [H]	101.2
C-H	[CH2]S(=O)(=O)OCCCOC + [H]	104.6

### C=COC(C=Cc1ccc(N)cc1)C(N)=O

bond	radicals formed	bond dissociation enthalpy (kcal/mol)
C-O	C=C[O] + NC(=O)[CH]C=Cc1ccc(N)cc1	42.8
C-C	C=CO[CH]C=Cc1ccc(N)cc1 + N[C]=O	66.6
C-H	C=CO[C](C=Cc1ccc(N)cc1)C(N)=O + [H]	75.1
N-H	C=COC(C=Cc1ccc([NH])cc1)C(N)=O + [H]	88.9
C-C	C=CO[CH]C(N)=O + [CH]=Cc1ccc(N)cc1	93.1
C-O	[CH]=C + NC(=O)C([O])C=Cc1ccc(N)cc1	99.4
C-N	C=COC([C]=O)C=Cc1ccc(N)cc1 + [NH2]	100.7
C-H	C=COC(C=[C]c1ccc(N)cc1)C(N)=O + [H]	103.3
C-N	C=COC(C=Cc1cc[c]cc1)C(N)=O + [NH2]	104.6
C-H	C=[C]OC(C=Cc1ccc(N)cc1)C(N)=O + [H]	110.1
C-H	C=COC([C]=Cc1ccc(N)cc1)C(N)=O + [H]	110.5
C-H	C=COC(C=Cc1[c]cc(N)cc1)C(N)=O + [H]	112.3
C-H	C=COC(C=Cc1c[c]c(N)cc1)C(N)=O + [H]	113.2
C-H	[CH]=COC(C=Cc1ccc(N)cc1)C(N)=O + [H]	113.4
N-H	C=COC(C=Cc1ccc(N)cc1)C([NH])=O + [H]	114.9
C-C	[CH]=CC(OC=C)C(N)=O + Nc1cc[c]cc1	118.9

### CC(=O)NCNc1cccc(OC(C)=O)c1

bond	radicals formed	bond dissociation enthalpy (kcal/mol)
C-N	[CH2]NC(C)=O + CC(=O)Oc1cccc([NH])c1	73.0
C-O	CC(=O)NCNc1cccc([O])c1 + C[C]=O	76.6
C-C	[CH3] + CC(=O)Oc1cccc(NCN[C]=O)c1	89.8
N-H	CC(=O)NC[N]c1cccc(OC(C)=O)c1 + [H]	91.5
C-N	CC([NH])=O + [CH2]Nc1cccc(OC(C)=O)c1	92.6
C-H	CC(=O)N[CH]Nc1cccc(OC(C)=O)c1 + [H]	93.7
C-C	CC(=O)NCNc1cccc(O[C]=O)c1 + [CH3]	95.2
C-H	[CH2]C(=O)NCNc1cccc(OC(C)=O)c1 + [H]	98.3
C-H	[CH2]C(=O)Oc1cccc(NCNC(C)=O)c1 + [H]	98.4
C-N	C[C]=O + CC(=O)Oc1cccc(NC[NH])c1	100.6
C-O	CC(=O)NCNc1c[c]ccc1 + CC([O])=O	101.9
C-N	CC(=O)NC[NH] + CC(=O)Oc1c[c]ccc1	104.9
N-H	CC(=O)[N]CNc1cccc(OC(C)=O)c1 + [H]	108.3
C-H	CC(=O)NCNc1[c]c(OC(C)=O)ccc1 + [H]	111.0
C-H	CC(=O)NCNc1c[c]cc(OC(C)=O)c1 + [H]	112.8
C-H	CC(=O)NCNc1[c]ccc(OC(C)=O)c1 + [H]	114.2
C-H	CC(=O)NCNc1cc[c]c(OC(C)=O)c1 + [H]	115.7

### CSc1ccc(C(F)(F)F)cc1

bond	radicals formed	bond dissociation enthalpy (kcal/mol)
C-S	[CH3] + FC(F)(F)c1ccc([S])cc1	69.1
C-S	C[S] + FC(F)(F)c1cc[c]cc1	87.0
C-H	[CH2]Sc1ccc(C(F)(F)F)cc1 + [H]	94.5
C-C	CSc1cc[c]cc1 + F[C](F)F	111.6
C-H	CSc1[c]cc(C(F)(F)F)cc1 + [H]	112.7
C-H	CSc1c[c]c(C(F)(F)F)cc1 + [H]	113.9
C-F	CSc1ccc([C](F)F)cc1 + [F]	119.1